**Computed conformers (gas phase, atoms numbered as in the SMILES, hydrogens last, ±0.4 kJ/mol)**

**C=C[C@@H](OC/C=C\c1cccs1)S(C)(=O)=O**

| conformer | shape | relative energy (kJ/mol) |
| --- | --- | --- |
| 1 | C1-C2-C3-O4 3°; C2-C3-O4-C5 -148°; C3-O4-C5-C6 179°; O4-C5-C6-C7 -150°; C6-C7-C8-C9 -29° | 0.0 |
| 2 | C1-C2-C3-O4 153°; C2-C3-O4-C5 -148°; C3-O4-C5-C6 176°; O4-C5-C6-C7 -90°; C6-C7-C8-C9 33° | 5.8 |
| 3 | C1-C2-C3-O4 123°; C2-C3-O4-C5 -77°; C3-O4-C5-C6 -76°; O4-C5-C6-C7 113°; C6-C7-C8-C9 43° | 6.3 |
| 4 | C1-C2-C3-O4 16°; C2-C3-O4-C5 59°; C3-O4-C5-C6 -142°; O4-C5-C6-C7 137°; C6-C7-C8-C9 33° | 11.3 |
| 5 | C1-C2-C3-O4 115°; C2-C3-O4-C5 41°; C3-O4-C5-C6 174°; O4-C5-C6-C7 -144°; C6-C7-C8-C9 -30° | 12.5 |

**C=C[C@@H](OC/C=C/c1cccs1)c1ccccc1**

| conformer | shape | relative energy (kJ/mol) |
| --- | --- | --- |
| 1 | C1-C2-C3-O4 -130°; C2-C3-O4-C5 -149°; C3-O4-C5-C6 -61°; O4-C5-C6-C7 121°; C6-C7-C8-C9 -174° | 0.0 |
| 2 | C1-C2-C3-O4 123°; C2-C3-O4-C5 -162°; C3-O4-C5-C6 80°; O4-C5-C6-C7 8°; C6-C7-C8-C9 -179° | 0.5 |
| 3 | C1-C2-C3-O4 0°; C2-C3-O4-C5 -169°; C3-O4-C5-C6 -173°; O4-C5-C6-C7 -121°; C6-C7-C8-C9 -178° | 1.2 |
| 4 | C1-C2-C3-O4 125°; C2-C3-O4-C5 -168°; C3-O4-C5-C6 -176°; O4-C5-C6-C7 125°; C6-C7-C8-C9 178° | 2.4 |
| 5 | C1-C2-C3-O4 2°; C2-C3-O4-C5 -150°; C3-O4-C5-C6 -61°; O4-C5-C6-C7 124°; C6-C7-C8-C9 16° | 2.9 |